**Geometry (computed, gas phase, Å, at the energy minimum)**

48
C19H27NS
H 4.61 -0.65 0.46
H -4.63 -0.43 -1.86
C 0.72 1.81 0.65
N -0.35 -1.09 -0.54
H 0.82 3.65 -0.45
C 2.80 0.49 0.55
H -0.53 -2.13 -3.05
H -4.17 1.31 -0.29
C -4.00 -0.76 -1.04
H -0.99 3.05 0.97
H 0.70 0.62 3.22
C 2.52 -0.52 3.13
C 1.50 3.03 0.15
C -0.48 2.24 1.48
H -4.21 0.09 0.97
C 3.75 -0.37 1.07
H 0.19 -0.91 0.30
C -2.60 -1.17 -1.50
H 2.40 -0.91 4.13
H 4.35 -1.57 2.75
C -3.75 0.35 0.01
H -2.76 -3.30 -1.31
C -1.76 -0.93 -0.26
C 1.69 0.86 1.32
S -1.71 0.95 1.84
H -2.93 -2.73 -2.97
C -0.88 -2.78 -2.25
H 3.64 3.04 -0.20
C 2.91 1.12 -0.81
H 2.70 3.09 -1.67
H -0.37 -3.20 -0.20
H -2.25 -0.45 -2.26
H -0.17 2.61 2.45
C -2.22 0.45 0.17
H -4.49 -1.62 -0.57
H -1.81 1.18 -0.53
H 0.98 -2.58 -1.16
H 3.86 0.88 -1.27
C 1.56 0.35 2.61
H 0.35 1.29 -0.24
C 2.75 2.65 -0.68
C 3.61 -0.89 2.35
H 2.12 0.73 -1.45
C -0.09 -2.47 -0.98
H 1.79 3.64 1.01
C -2.38 -2.57 -2.04
H -2.10 -1.65 0.51
H -0.67 -3.81 -2.55

Structure: c1ccc2c(c1)CCC[C@@H]2CS[C@@H]1CC[C@@H]2CCCN[C@H]21

27
C10H14N2O
H 2.17 -0.61 -1.90
C -1.02 2.08 0.22
H -1.86 3.60 -1.05
C 1.83 -1.15 -1.01
H -0.02 -1.84 -0.16
H 0.20 -1.56 -3.18
H 0.75 0.23 4.60
C -1.42 2.61 -1.00
C -0.33 0.11 -0.98
H 2.18 -0.59 -0.14
C 0.30 -1.27 -1.04
C 0.43 -0.33 3.73
H 0.40 -0.72 1.30
C -0.14 -2.05 -2.27
H -0.37 -1.00 4.02
C -1.24 1.86 -2.15
N -0.70 0.64 -2.14
H 1.26 -0.93 3.35
N -0.01 0.19 1.41
H 2.30 -2.13 -1.01
H 0.28 -3.06 -2.23
H -1.22 -2.13 -2.32
H -1.14 2.63 1.14
O -0.55 1.73 3.02
H -1.53 2.25 -3.12
C -0.09 0.65 2.70
C -0.46 0.81 0.23

Structure: CC(=O)Nc1cccnc1C(C)C

30
C13H15NO
H -0.71 0.39 5.05
H -0.37 1.81 -3.10
H 1.36 -2.24 -1.35
H 3.09 1.59 0.81
H -3.76 -0.31 -1.56
H 2.06 2.31 2.06
C 0.06 -0.02 -2.07
C -2.69 -0.22 -1.70
C -0.46 -1.12 -1.38
H 0.00 -1.60 1.31
C -0.38 0.72 2.83
C 2.08 1.89 1.06
C -0.56 0.55 4.01
H 1.13 0.06 -2.21
C 1.75 -0.48 0.62
C -1.84 -1.21 -1.21
N 1.23 0.72 1.00
H -2.82 1.64 -2.77
C 0.46 -2.13 -0.75
H -0.04 -3.10 -0.70
H -2.26 -2.06 -0.68
H 1.50 -2.50 1.10
C 0.88 -1.71 0.67
O 2.91 -0.58 0.22
C -0.79 0.97 -2.56
H 1.74 2.64 0.35
H -0.43 1.93 1.12
C -0.16 0.92 1.39
H -0.81 0.26 0.82
C -2.16 0.87 -2.38

Structure: C#CCN(C)C(=O)CCc1ccccc1

23
C6H11N5O
C 1.90 0.60 1.39
C -1.31 2.36 0.65
H -2.04 2.75 1.35
H -0.40 -3.25 -3.46
N 0.66 -0.17 -1.58
C 0.73 1.05 0.51
H 1.56 -0.24 2.01
H 2.72 0.25 0.77
O 2.36 1.66 2.18
N 0.28 -1.21 -2.33
H -1.83 1.76 -0.11
H 1.09 1.83 -0.17
C -0.94 -2.02 -0.46
H -1.15 -4.03 -2.16
H -0.72 0.86 1.89
N -0.56 -1.00 0.28
H -1.59 -2.76 -0.01
N -0.28 1.63 1.38
N -0.93 -3.16 -2.61
C 0.24 -0.10 -0.33
H 1.57 2.13 2.45
C -0.51 -2.13 -1.80
H -0.84 3.21 0.14

Structure: CN[C@@H](CO)c1ncc(N)nn1

27
C12H14O
C -1.40 0.39 2.34
H 2.05 1.55 -0.88
H 1.10 -3.14 0.86
H -1.80 0.06 1.39
C 0.07 -1.44 -2.45
C 0.24 -2.82 -2.40
C 0.77 2.35 0.54
H 1.60 2.84 1.02
C 1.02 1.62 -0.55
H 0.09 -3.41 -3.29
H 0.75 -4.51 -1.17
H 0.80 -0.69 0.77
H 0.10 1.16 -2.40
C 0.61 -3.44 -1.21
H -0.21 -0.96 -3.37
C 0.81 -2.67 -0.07
H -1.14 -0.39 3.04
H -0.69 3.60 1.48
O -2.05 1.53 2.91
C -0.72 1.69 2.41
H -0.98 1.06 -1.03
H 0.02 1.83 3.18
C -0.58 2.55 1.18
C 0.26 -0.66 -1.31
C 0.64 -1.29 -0.12
H -1.39 2.32 0.50
C 0.03 0.84 -1.36

Structure: C(=C/C[C@@H]1CO1)/Cc1ccccc1

27
C12H14O
H 1.55 -1.28 -0.17
H -0.12 -0.35 -2.55
H -1.39 -1.66 -1.02
C 1.92 1.69 -2.47
C -1.95 0.77 2.20
C -1.60 0.14 1.01
O 0.69 2.24 -2.96
C 0.67 -1.17 -0.80
H 2.85 -0.09 -1.77
H 0.43 1.93 -0.87
C -1.02 -1.13 1.02
C -1.72 0.13 3.42
H 1.30 3.48 -1.35
C 1.05 2.46 -1.59
H -0.46 -2.85 -0.11
C 0.76 -0.48 -1.93
C -0.60 -1.78 -0.28
C -1.14 -1.13 3.44
H 2.26 -0.17 -3.42
H -0.96 -1.63 4.38
H -2.41 1.75 2.18
H -1.99 0.62 4.34
H -0.35 -2.74 2.26
C 2.01 0.18 -2.42
H 2.80 2.19 -2.86
C -0.80 -1.76 2.24
H -1.78 0.63 0.06

Structure: C(=C\C[C@@H]1CO1)/Cc1ccccc1